# Computed heats of reaction (isolated molecules, 298.15 K, ±0.4 kcal/mol)

reaction,type,heat of reaction (kcal/mol)
CCC(O)O + C -> CC + CC(O)O,exchange of groups with methane,2.5
CCC(O)O -> CC=CO + O,loss of water,15.7
CCC(O)O -> CCC(=O)O + [H][H],loss of hydrogen from the alcohol,1.2
CCC(O)O + ClCl -> CC(Cl)C(O)O + Cl,chlorination of a saturated carbon,-30.8
CCC(O)O + ClCl -> OC(O)CCCl + Cl,chlorination of a saturated carbon,-28.6